**Enthalpies of isomers of C8H8OS, calculated (isolated molecules, 298.15 K, ±0.5 kcal/mol)**

| isomer | ΔH relative to the lowest isomer listed (kcal/mol) |
| --- | --- |
| O=C(CS)c1ccccc1 | 0.0 |
| CSc1ccccc1C=O | 6.3 |
| C=Cc1cc(O)cc(S)c1 | 9.7 |
| Sc1ccc([C@@H]2CO2)cc1 | 26.5 |
| SC=C=CCc1ccco1 | 53.9 |
| COCC#Cc1cccs1 | 55.5 |
| COC#CCc1cccs1 | 65.0 |
| C#CCOC(=S)CC#CC | 91.2 |